Geometry and vibrations (computed, gas phase, Å, at the energy minimum)

**CN(C)[C@H]1C[C@@H](C(F)F)[C@@H](CCc2ccc[nH]2)N1, C13H21F2N3**

39
CN(C)[C@H]1C[C@@H](C(F)F)[C@@H](CCc2ccc[nH]2)N1 C13H21F2N3
C 1.070 -0.925 2.913
H 3.927 0.174 1.600
H -0.416 -1.447 -2.432
H 3.059 -0.277 -0.468
N 0.269 -0.586 0.191
C -2.217 -1.068 -1.336
H -1.984 -1.920 -0.695
H 0.629 -1.509 -0.047
H 0.949 1.072 1.229
H 2.924 1.010 2.806
F 3.164 0.064 -3.070
C 3.176 0.030 2.372
H -4.664 0.633 -1.701
H 1.562 -1.540 3.663
H -0.494 1.078 -0.745
N 2.008 -0.648 1.833
H -5.124 2.234 0.447
H -1.168 0.096 -2.821
C -0.920 -0.581 -2.000
H -1.640 -0.035 1.094
H -3.147 1.691 2.216
C 1.403 0.571 -1.595
C 1.379 0.147 0.801
H -2.887 -1.436 -2.113
C 0.009 0.155 -1.048
N -2.506 0.318 0.712
H 1.291 -0.335 -3.585
C 1.915 -0.325 -2.693
H 1.357 1.572 -2.024
C 2.320 0.516 -0.357
H 2.847 1.453 -0.193
H 0.207 -1.463 2.530
C -4.315 1.537 0.321
H 3.610 -0.586 3.157
C -2.942 -0.039 -0.536
H 0.720 0.001 3.397
C -4.072 0.701 -0.805
F 2.027 -1.615 -2.255
C -3.325 1.280 1.238

Frequencies (harmonic, cm-1): 38, 42, 48, 79, 93, 99, 115, 130, 172, 194, 219, 230, 249, 270, 280, 330, 341, 368, 402, 450, 477, 489, 510, 536, 589, 604, 633, 671, 694, 707, 735, 747, 808, 822, 867, 871, 881, 901, 922, 936, 954, 983, 1007, 1009, 1033, 1044, 1067, 1071, 1086, 1098, 1107, 1117, 1127, 1130, 1147, 1165, 1173, 1189, 1202, 1234, 1253, 1262, 1264, 1289, 1303, 1317, 1320, 1323, 1344, 1370, 1378, 1386, 1400, 1411, 1426, 1432, 1441, 1450, 1456, 1473, 1474, 1487, 1493, 1499, 1501, 1504, 1511, 1511, 1522, 1619, 2884, 2940, 2946, 3032, 3034, 3044, 3069, 3075, 3084, 3093, 3094, 3098, 3109, 3130, 3142, 3149, 3240, 3253, 3271, 3450, 3559
Zero-point energy: 889 kJ/mol
Entropy at 298.15 K (vibrations below 60 cm^-1 counted as 60): 559.5 J/(mol K)
Rotational constants (GHz): 0.537, 0.286, 0.210

**O=C(O)c1c[nH]c2cc(Br)ccc12, C9H6BrNO2**

19
O=C(O)c1c[nH]c2cc(Br)ccc12 C9H6BrNO2
C -0.776 -1.918 0.011
O 0.565 -2.907 2.258
C -0.895 1.208 -1.780
H -1.925 -1.460 -1.694
C 0.109 -1.176 0.753
N -1.260 -1.153 -1.010
C 0.883 1.300 0.446
Br -0.388 3.884 -2.535
H -1.088 -2.938 0.146
O 1.618 -0.948 2.560
C -0.178 2.344 -1.458
H 1.097 -3.093 3.041
C 0.175 0.128 0.154
C -0.697 0.106 -0.950
C 0.842 -1.623 1.927
C 0.701 2.405 -0.366
H -1.566 1.187 -2.626
H 1.555 1.332 1.290
H 1.231 3.324 -0.168

Frequencies (harmonic, cm-1): 59, 80, 110, 164, 205, 238, 257, 323, 381, 426, 427, 461, 517, 559, 603, 621, 631, 661, 741, 752, 786, 801, 834, 858, 863, 912, 981, 1028, 1075, 1119, 1143, 1181, 1239, 1265, 1294, 1339, 1360, 1403, 1456, 1482, 1518, 1580, 1617, 1666, 1792, 3208, 3209, 3224, 3273, 3682, 3782
Zero-point energy: 354 kJ/mol
Entropy at 298.15 K (vibrations below 60 cm^-1 counted as 60): 436.0 J/(mol K)
Rotational constants (GHz): 1.944, 0.250, 0.222